## Reaction energies, calculated (isolated molecules, 298.15 K, from a machine-learned potential, ±0.03 eV)

| reaction | ΔH (eV) |
| --- | --- |
| C=CCN=CCOC(C)=O + Br ⇌ CC(=O)OCC=NCC(C)Br | -0.839 |
| C=CCN=CCOC(C)=O + C ⇌ C=CC + CN=CCOC(C)=O | 0.167 |
| C=CCN=CCOC(C)=O + O ⇌ C=CCN=CCO + CC(=O)O | 0.052 |
| C=CCN=CCOC(C)=O + BrBr ⇌ CC(=O)OCC=NCC(Br)CBr | -1.285 |
| C=CCN=CCOC(C)=O + Cl ⇌ CC(=O)OCC=NCCCCl | -0.699 |
| C=CCN=CCOC(C)=O + [H][H] ⇌ C=CCNCCOC(C)=O | -0.937 |
| C=CCN=CCOC(C)=O + O ⇌ CC(=O)OCC=NCCCO | -0.460 |
| C=CCN=CCOC(C)=O + O ⇌ CC(=O)OCC=NCC(C)O | -0.588 |